## Computed bonds broken and formed (isolated molecules, 298.15 K, bond dissociation enthalpies in kcal/mol, machine-learned potential, ±0.6 kcal/mol)

O=C(Cc1ccccc1)NCC1CC1 + N -> NNCC1CC1 + O=CCc1ccccc1: ΔH 51.7 kcal/mol
  broken: N-C in O=C(Cc1ccccc1)NCC1CC1 98.3, N-H in N 107.2
  formed: N-N in NNCC1CC1 64.4, C-H in O=CCc1ccccc1 89.4